**Reaction energies (calculated, isolated molecules, 298.15 K, machine-learned potential, ±3 kJ/mol)**

reaction	type	reaction enthalpy (kJ/mol)
C=CC(C=O)Oc1ccccc1 + chlorine (ClCl) → C=CC(Cl)(C=O)Oc1ccccc1 + hydrogen chloride (Cl)	chlorination of a saturated carbon	-116.8
C=CC(C=O)Oc1ccccc1 + 1,3-butadiene (C=CC=C) → O=CC(Oc1ccccc1)C1CC=CCC1	Diels-Alder reaction with 1,3-butadiene	-171.2
C=CC(C=O)Oc1ccccc1 + hydrogen chloride (Cl) → O=CC(CCCl)Oc1ccccc1	addition of hydrogen chloride to the C=C bond	-65.3
C=CC(C=O)Oc1ccccc1 + chlorine (ClCl) → C=CC(C=O)Oc1ccccc1Cl + hydrogen chloride (Cl)	chlorination of the aromatic ring	-116.6
C=CC(C=O)S(C)(=O)=O + 1,3-butadiene (C=CC=C) → CS(=O)(=O)C(C=O)C1CC=CCC1	Diels-Alder reaction with 1,3-butadiene	-165.5
C=CC(C=O)S(C)(=O)=O + hydrogen chloride (Cl) → CS(=O)(=O)C(C=O)CCCl	addition of hydrogen chloride to the C=C bond	-65.1
C=CC(C=O)S(C)(=O)=O + bromine (BrBr) → CS(=O)(=O)C(C=O)C(Br)CBr	addition of bromine to the C=C bond	-104.4
C=CC(C=O)S(C)(=O)=O + chlorine (ClCl) → C=CC(C=O)S(=O)(=O)CCl + hydrogen chloride (Cl)	chlorination of a saturated carbon	-92.4
C=CC(C=O)S(C)=O + water (O) → CS(=O)C(C=O)CCO	addition of water to the C=C bond	-47.6
C=CC(C=O)S(C)=O + chlorine (ClCl) → C=CC(Cl)(C=O)S(C)=O + hydrogen chloride (Cl)	chlorination of a saturated carbon	-111.3
C=CC(C=O)S(C)=O + hydrogen chloride (Cl) → CC(Cl)C(C=O)S(C)=O	addition of hydrogen chloride to the C=C bond	-65.1
C=CC(C=O)S(C)=O + methylamine (CN) → C=CC(C=NC)S(C)=O + water (O)	imine formation with methylamine	-25.5
C=CC(C=O)[N+](=O)[O-] + hydrogen chloride (Cl) → CC(Cl)C(C=O)[N+](=O)[O-]	addition of hydrogen chloride to the C=C bond	-66.4
C=CC(C=O)[N+](=O)[O-] + hydrogen bromide (Br) → CC(Br)C(C=O)[N+](=O)[O-]	addition of hydrogen bromide to the C=C bond	-74.7
C=CC(C=O)[N+](=O)[O-] + hydrogen ([H][H]) → C=CC(CO)[N+](=O)[O-]	hydrogenation of the C=O bond	-96.7
C=CC(C=O)[N+](=O)[O-] + chlorine (ClCl) → C=CC(Cl)(C=O)[N+](=O)[O-] + hydrogen chloride (Cl)	chlorination of a saturated carbon	-100.2
C=CC(C=O)[Si](C)(C)C + hydrogen ([H][H]) → CCC(C=O)[Si](C)(C)C	hydrogenation of the C=C bond	-118.8
C=CC(C=O)[Si](C)(C)C + water (O) → C[Si](C)(C)C(C=O)CCO	addition of water to the C=C bond	-33.6
C=CC(C=O)[Si](C)(C)C + chlorine (ClCl) → C=CC(C=O)[Si](C)(C)CCl + hydrogen chloride (Cl)	chlorination of a saturated carbon	-101.4
C=CC(C=O)[Si](C)(C)C + 1,3-butadiene (C=CC=C) → C[Si](C)(C)C(C=O)C1CC=CCC1	Diels-Alder reaction with 1,3-butadiene	-153.3
C=CC(C=O)c1ccc(C#N)cc1 + chlorine (ClCl) → C=CC(C=O)c1ccc(C#N)cc1Cl + hydrogen chloride (Cl)	chlorination of the aromatic ring	-115.6
C=CC(C=O)c1ccc(C#N)cc1 + methane (C) → C=CC(C)c1ccc(C#N)cc1 + formaldehyde (C=O)	exchange of groups with methane	35.4
C=CC(C=O)c1ccc(C#N)cc1 + bromine (BrBr) → N#Cc1ccc(C(C=O)C(Br)CBr)cc1	addition of bromine to the C=C bond	-123.9
C=CC(C=O)c1ccc(C#N)cc1 + water (O) → CC(O)C(C=O)c1ccc(C#N)cc1	addition of water to the C=C bond	-64.7